## Geometry and vibrations (computed, isolated molecules, Å, at the energy minimum)

### COC(=O)[C@@H]1C[C@@H]2CCN[C@H]2N1, C8H14N2O2

26
C8H14N2O2
C -4.2392 -0.7715 -0.2723
O -3.0988 0.0737 -0.0745
C -2.0755 -0.5139 0.5593
O -2.0909 -1.6575 0.9402
C -0.9165 0.4408 0.7205
C -0.3124 0.8383 -0.6693
C 1.1618 0.8463 -0.3199
C 2.3675 0.6297 -1.2142
C 3.3649 -0.0690 -0.2171
N 2.6251 -0.4178 1.0285
C 1.2486 -0.3682 0.5742
N 0.1769 -0.1524 1.5197
H -4.9676 -0.1613 -0.7931
H -4.6294 -1.1050 0.6856
H -3.9668 -1.6391 -0.8673
H -1.3041 1.3318 1.2176
H -0.5302 0.0710 -1.4149
H -0.7207 1.7816 -1.0207
H 1.3540 1.7048 0.3327
H 2.7791 1.5467 -1.6299
H 2.1284 -0.0401 -2.0410
H 4.2110 0.5679 0.0313
H 3.7594 -0.9803 -0.6629
H 2.7382 0.3328 1.7018
H 1.0857 -1.2685 -0.0405
H -0.1484 -1.0211 1.9264

Frequencies (harmonic, cm-1): 39, 53, 108, 135, 154, 173, 238, 278, 299, 346, 372, 431, 556, 612, 624, 667, 684, 772, 796, 847, 855, 896, 922, 934, 964, 982, 1008, 1039, 1046, 1079, 1121, 1155, 1167, 1172, 1186, 1193, 1220, 1229, 1255, 1262, 1275, 1291, 1309, 1314, 1347, 1358, 1377, 1391, 1418, 1462, 1468, 1482, 1497, 1500, 1505, 1509, 1519, 1790, 2933, 3016, 3050, 3056, 3056, 3066, 3070, 3106, 3125, 3132, 3149, 3181, 3492, 3526
Zero-point energy: 6.177 eV
Entropy at 298.15 K (vibrations below 60 cm^-1 counted as 60): 437.2 J/(mol K)
Rotational constants (GHz): 2.566, 0.498, 0.454

### COC(=O)[C@@H]1C[C@H]2CCN[C@H]2N1, C8H14N2O2

26
C8H14N2O2
C 0.3521 3.4440 -2.1869
O 0.5264 2.0337 -2.0059
C 0.8534 1.6682 -0.7582
O 0.9861 2.4476 0.1518
C 1.0544 0.1633 -0.6518
C -0.2278 -0.6063 -0.9588
C -0.9953 -0.5829 0.3695
C -1.6249 -1.9317 0.7323
C -0.4974 -2.6246 1.4858
N 0.0039 -1.5294 2.3132
C 0.0952 -0.3617 1.4484
N 1.3627 -0.2635 0.6987
H 0.0737 3.5722 -3.2262
H -0.4294 3.8147 -1.5291
H 1.2786 3.9685 -1.9689
H 1.8556 -0.0991 -1.3454
H -0.7862 -0.1815 -1.7888
H 0.0442 -1.6307 -1.2139
H -1.7222 0.2269 0.3777
H -1.9594 -2.4827 -0.1458
H -2.4721 -1.7916 1.4021
H 0.2529 -3.0048 0.7806
H -0.8388 -3.4511 2.1061
H 0.9016 -1.7384 2.7287
H -0.0688 0.5401 2.0390
H 1.9813 0.4007 1.1455

Frequencies (harmonic, cm-1): 38, 62, 71, 143, 158, 200, 212, 302, 330, 370, 419, 470, 561, 587, 641, 660, 704, 791, 805, 842, 861, 906, 912, 938, 963, 979, 996, 1012, 1039, 1061, 1073, 1124, 1155, 1161, 1185, 1194, 1218, 1221, 1240, 1243, 1259, 1266, 1314, 1324, 1340, 1355, 1378, 1380, 1389, 1439, 1476, 1481, 1493, 1497, 1498, 1509, 1526, 1788, 2979, 3055, 3060, 3062, 3066, 3068, 3091, 3098, 3116, 3134, 3148, 3181, 3538, 3543
Zero-point energy: 6.180 eV
Entropy at 298.15 K (vibrations below 60 cm^-1 counted as 60): 436.1 J/(mol K)
Rotational constants (GHz): 2.406, 0.560, 0.513

### COC(=O)[C@@H]1C[C@@H]2CNCC[C@@H]2C[C@H]1O, C11H19NO3

34
C11H19NO3
C 0.5451 -2.8398 -3.9014
O -0.3196 -2.2677 -2.9134
C 0.2656 -1.3377 -2.1346
O 1.4161 -1.0030 -2.2640
C -0.6772 -0.8456 -1.0658
C -0.4606 0.6412 -0.7600
C -0.9090 0.9441 0.6647
C -1.0731 2.4296 0.9600
N 0.2171 3.0976 1.0487
C 0.9631 2.5820 2.1891
C 1.3047 1.1304 1.9111
C 0.0610 0.2726 1.6553
C 0.5033 -1.1127 1.1464
C -0.4821 -1.7456 0.1882
O -1.7045 -1.9390 0.8915
H -0.0594 -3.5646 -4.4340
H 1.3954 -3.3216 -3.4261
H 0.9068 -2.0694 -4.5768
H -1.6939 -1.0169 -1.4222
H 0.5934 0.8886 -0.8872
H -1.0163 1.2462 -1.4788
H -1.8916 0.4884 0.8064
H -1.6410 2.5309 1.8994
H -1.6606 2.8964 0.1679
H 0.0798 4.0943 1.1436
H 0.3838 2.6560 3.1240
H 1.8733 3.1681 2.3130
H 1.8727 0.7044 2.7415
H 1.9492 1.1034 1.0295
H -0.4714 0.1506 2.6025
H 1.4476 -1.0132 0.6047
H 0.6804 -1.7900 1.9817
H -0.0991 -2.7197 -0.1330
H -2.2990 -2.4385 0.3281

Frequencies (harmonic, cm-1): 27, 39, 94, 120, 137, 158, 183, 219, 244, 251, 281, 295, 332, 345, 377, 384, 412, 415, 489, 512, 563, 650, 694, 743, 751, 780, 820, 873, 887, 906, 916, 934, 941, 991, 999, 1027, 1042, 1053, 1067, 1091, 1105, 1129, 1139, 1161, 1178, 1186, 1188, 1199, 1212, 1216, 1224, 1262, 1276, 1300, 1306, 1319, 1330, 1343, 1358, 1368, 1379, 1393, 1402, 1412, 1423, 1434, 1439, 1478, 1480, 1484, 1488, 1496, 1501, 1509, 1510, 1513, 1790, 2924, 2928, 3007, 3028, 3030, 3040, 3047, 3050, 3065, 3066, 3067, 3077, 3084, 3095, 3105, 3148, 3180, 3536, 3836
Zero-point energy: 8.200 eV
Entropy at 298.15 K (vibrations below 60 cm^-1 counted as 60): 493.9 J/(mol K)
Rotational constants (GHz): 1.141, 0.357, 0.329

### COC(=O)[C@@H]1C[C@H]2CNCC[C@@H]2C[C@@H]1O, C11H19NO3

34
C11H19NO3
C -0.0972 -4.0868 -0.0977
O 0.6422 -2.8882 -0.3653
C 0.0396 -2.0346 -1.2021
O -1.0515 -2.2553 -1.6779
C 0.8976 -0.8206 -1.4906
C 1.5319 -0.2494 -0.2185
C 0.4796 0.3634 0.6964
C 1.0975 0.9228 1.9756
N 0.1449 1.5691 2.8688
C -0.6373 2.5904 2.1784
C -1.3158 2.0927 0.9050
C -0.2982 1.4583 -0.0350
C -0.9319 0.9150 -1.3110
C 0.1069 0.2712 -2.2225
O -0.4473 -0.1879 -3.4383
H 0.5085 -4.6501 0.6021
H -0.2489 -4.6479 -1.0158
H -1.0638 -3.8444 0.3354
H 1.6835 -1.1782 -2.1622
H 2.0939 -1.0238 0.3025
H 2.2437 0.5279 -0.5116
H -0.2357 -0.4212 0.9848
H 1.8538 1.6670 1.7030
H 1.6112 0.1327 2.5255
H -0.4821 0.8702 3.2489
H -1.3703 2.9920 2.8776
H 0.0452 3.4071 1.9255
H -1.8302 2.9169 0.4043
H -2.0766 1.3486 1.1641
H 0.4288 2.2342 -0.3161
H -1.4270 1.7151 -1.8637
H -1.6967 0.1756 -1.0564
H 0.8312 1.0384 -2.5077
H -1.0297 -0.9198 -3.2054

Frequencies (harmonic, cm-1): 34, 63, 90, 138, 162, 178, 190, 217, 249, 270, 312, 338, 349, 369, 386, 416, 445, 488, 518, 541, 559, 576, 623, 656, 772, 789, 802, 855, 858, 892, 910, 944, 967, 993, 1007, 1020, 1045, 1070, 1076, 1101, 1118, 1132, 1144, 1150, 1176, 1182, 1185, 1211, 1221, 1233, 1247, 1259, 1276, 1292, 1314, 1322, 1334, 1346, 1362, 1370, 1378, 1382, 1394, 1402, 1406, 1416, 1458, 1478, 1480, 1486, 1494, 1497, 1498, 1498, 1503, 1508, 1765, 2961, 2973, 3009, 3010, 3023, 3029, 3030, 3039, 3047, 3063, 3067, 3075, 3086, 3090, 3097, 3150, 3182, 3507, 3767
Zero-point energy: 8.207 eV
Entropy at 298.15 K (vibrations below 60 cm^-1 counted as 60): 485.8 J/(mol K)
Rotational constants (GHz): 0.904, 0.433, 0.348

### COC(=O)[C@@H]1C[C@H]2CNCC[C@@H]2C[C@H]1O, C11H19NO3

34
C11H19NO3
C 0.8044 -3.0686 2.8321
O 0.7025 -1.6603 2.5939
C 1.4363 -1.2171 1.5586
O 2.1189 -1.9456 0.8821
C 1.3071 0.2806 1.3908
C -0.1607 0.7132 1.3004
C -0.7963 0.2540 -0.0053
C -2.2646 0.6608 -0.1001
N -2.9088 0.2897 -1.3535
C -2.1616 0.7750 -2.5100
C -0.6878 0.3787 -2.5036
C -0.0191 0.8044 -1.2019
C 1.4441 0.3793 -1.1360
C 2.1098 0.7673 0.1786
O 2.3150 2.1739 0.2718
H 0.4658 -3.6242 1.9616
H 1.8336 -3.3418 3.0486
H 0.1666 -3.2660 3.6857
H 1.7530 0.7247 2.2843
H -0.7129 0.3294 2.1578
H -0.2076 1.8052 1.3586
H -0.7475 -0.8438 -0.0544
H -2.3350 1.7497 -0.0015
H -2.8317 0.2291 0.7261
H -2.9820 -0.7195 -1.4035
H -2.2403 1.8660 -2.5132
H -2.6554 0.4171 -3.4131
H -0.1713 0.8253 -3.3569
H -0.6009 -0.7082 -2.6076
H -0.0837 1.9028 -1.1505
H 2.0093 0.8249 -1.9568
H 1.5042 -0.7056 -1.2450
H 3.1068 0.3340 0.2194
H 1.4896 2.6156 0.0626

Frequencies (harmonic, cm-1): 28, 60, 87, 131, 156, 164, 180, 194, 240, 257, 294, 314, 342, 347, 366, 371, 429, 445, 494, 498, 522, 590, 661, 718, 770, 786, 814, 850, 852, 887, 907, 925, 953, 985, 1001, 1014, 1040, 1054, 1065, 1098, 1114, 1128, 1135, 1161, 1169, 1183, 1185, 1198, 1216, 1225, 1235, 1266, 1278, 1284, 1312, 1330, 1333, 1353, 1358, 1368, 1376, 1388, 1392, 1397, 1407, 1410, 1429, 1478, 1479, 1485, 1489, 1496, 1496, 1499, 1503, 1509, 1784, 2944, 2969, 3009, 3010, 3022, 3025, 3042, 3053, 3064, 3066, 3075, 3090, 3092, 3094, 3105, 3148, 3180, 3506, 3837
Zero-point energy: 8.187 eV
Entropy at 298.15 K (vibrations below 60 cm^-1 counted as 60): 493.5 J/(mol K)
Rotational constants (GHz): 0.860, 0.436, 0.356

### COC(=O)[C@@H]1C[C@@H]2NCC[C@@H]2O1, C8H13NO3

25
C8H13NO3
C 1.4469 0.1745 -3.5029
O 1.8187 -0.1519 -2.1579
C 1.0234 0.3726 -1.2159
O 0.0834 1.0870 -1.4542
C 1.4533 -0.1107 0.1607
C 0.7677 -1.4404 0.5153
C -0.4645 -0.9998 1.2879
N -1.6501 -0.7681 0.4582
C -2.3643 0.2986 1.1686
C -1.2824 1.2676 1.6684
C -0.0642 0.3638 1.8884
O 1.0938 0.8072 1.1633
H 2.1515 -0.3522 -4.1354
H 1.5143 1.2474 -3.6602
H 0.4298 -0.1521 -3.7023
H 2.5382 -0.2062 0.1469
H 1.4291 -2.0183 1.1578
H 0.5222 -2.0449 -0.3563
H -0.7273 -1.7102 2.0722
H -1.3460 -0.3741 -0.4256
H -3.0972 0.7658 0.5150
H -2.8988 -0.1489 2.0093
H -1.5720 1.8068 2.5687
H -1.0304 1.9878 0.8924
H 0.2249 0.2990 2.9373

Frequencies (harmonic, cm-1): 34, 58, 106, 130, 156, 204, 221, 284, 329, 360, 382, 422, 590, 596, 668, 718, 774, 810, 820, 837, 873, 893, 937, 950, 962, 989, 1023, 1033, 1055, 1057, 1120, 1128, 1161, 1186, 1198, 1217, 1229, 1242, 1251, 1274, 1312, 1317, 1328, 1338, 1351, 1372, 1386, 1407, 1480, 1487, 1493, 1497, 1502, 1508, 1511, 1798, 3041, 3058, 3067, 3068, 3074, 3078, 3088, 3118, 3128, 3132, 3150, 3183, 3506
Zero-point energy: 5.831 eV
Entropy at 298.15 K (vibrations below 60 cm^-1 counted as 60): 433.1 J/(mol K)
Rotational constants (GHz): 1.809, 0.681, 0.636